Computed reaction thermochemistry (gas phase, 298.15 K, machine-learned potential, ±0.03 eV)

| reaction | type | heat of reaction (eV) | Gibbs energy of reaction (eV) |
| --- | --- | --- | --- |
| C=CC=C(C#N)C(=O)F + O = C=CC(O)C(C#N)C(=O)F | addition of water to the C=C bond | -0.021 | 0.463 |
| C=CC=C(C#N)C(=O)F + O = C=CC=C(C(N)=O)C(=O)F | addition of water to the C≡N bond | -0.878 | -0.362 |
| C=CC=C(C#N)C(=O)F + Br = CC(Br)C=C(C#N)C(=O)F | addition of hydrogen bromide to the C=C bond | -0.551 | -0.095 |
| C=CC=C(C#N)C(=O)F + C=CC=C = C=CC1CC=CCC1(C#N)C(=O)F | Diels-Alder reaction with 1,3-butadiene | -1.392 | -0.748 |
| C=CC=C(C)C=O + O = CC(C=O)=CC(C)O | addition of water to the C=C bond | -0.283 | 0.191 |
| C=CC=C(C)C=O + O = C=CC=C(C)C(O)O | hydration of the carbonyl group | -0.049 | 0.439 |
| C=CC=C(C)C=O + NO = C=CC=C(C)C=NO + O | oxime formation | -0.553 | -0.478 |
| C=CC=C(C)C=O + CO = C=CC=C(C)C(O)OC | addition of methanol to the carbonyl group | -0.258 | 0.303 |
| C=CC=C(C=O)B(O)O + BrBr = O=CC(=CC(Br)CBr)B(O)O | addition of bromine to the C=C bond | -0.942 | -0.456 |
| C=CC=C(C=O)B(O)O + C#N = C=CC=C(B(O)O)C(O)C#N | addition of hydrogen cyanide to the carbonyl group | -0.167 | 0.292 |
| C=CC=C(C=O)B(O)O + O = CC(O)C=C(C=O)B(O)O | addition of water to the C=C bond | -0.296 | 0.179 |
| C=CC=C(C=O)B(O)O + C=C = O=CC1(B(O)O)C=CCCC1 | Diels-Alder reaction with ethylene | -1.314 | -0.733 |
| C=CC=C(C=O)C(C)=O + C=CC=C = C=CC1CC=CCC1(C=O)C(C)=O | Diels-Alder reaction with 1,3-butadiene | -1.390 | -0.724 |
| C=CC=C(C=O)C(C)=O + O = C=CC(O)C(C=O)C(C)=O | addition of water to the C=C bond | -0.122 | 0.359 |
| C=CC=C(C=O)C(C)=O + O = CC(=O)C(C=O)=CCCO | addition of water to the C=C bond | -0.250 | 0.261 |
| C=CC=C(C=O)C(C)=O + C=C = CC(=O)C1(C=O)C=CCCC1 | Diels-Alder reaction with ethylene | -1.608 | -1.006 |
| C=CC=C(C=O)C(C)C + [H][H] = C=CC=C(CO)C(C)C | hydrogenation of the C=O bond | -0.545 | -0.168 |
| C=CC=C(C=O)C(C)C + C=CC=C = CC(C)C(C=O)=CC1CC=CCC1 | Diels-Alder reaction with 1,3-butadiene | -1.553 | -0.917 |
| C=CC=C(C=O)C(C)C + C=C = CC(C)C1(C=O)C=CCCC1 | Diels-Alder reaction with ethylene | -1.565 | -0.950 |
| C=CC=C(C=O)C(C)C + [H][H] = CCC=C(C=O)C(C)C | hydrogenation of the C=C bond | -1.061 | -0.700 |
| C=CC=C(C=O)C(F)F + BrBr = O=CC(=CC(Br)CBr)C(F)F | addition of bromine to the C=C bond | -0.955 | -0.460 |
| C=CC=C(C=O)C(F)F + O = O=CC(=CCCO)C(F)F | addition of water to the C=C bond | -0.227 | 0.241 |
| C=CC=C(C=O)C(F)F + C = C=CC=CC(F)F + CC=O | exchange of groups with methane | 0.208 | 0.093 |
| C=CC=C(C=O)C(F)F + Br = CC(Br)C=C(C=O)C(F)F | addition of hydrogen bromide to the C=C bond | -0.607 | -0.148 |
| C=CC=C(C=O)C(N)=O + O = C=CC=C(C=O)C(=O)O + N | hydrolysis of the C(=O)-N bond | 0.145 | 0.157 |
| C=CC=C(C=O)C(N)=O + [H][H] = C=CCC(C=O)C(N)=O | hydrogenation of the C=C bond | -0.831 | -0.476 |
| C=CC=C(C=O)C(N)=O + O = C=CC(O)C(C=O)C(N)=O | addition of water to the C=C bond | -0.079 | 0.414 |
| C=CC=C(C=O)C(N)=O + O = CC(O)C=C(C=O)C(N)=O | addition of water to the C=C bond | -0.417 | 0.093 |
| C=CC=C(C=O)C1CC1 + Br = O=CC(=CCCBr)C1CC1 | addition of hydrogen bromide to the C=C bond | -0.543 | -0.071 |
| C=CC=C(C=O)C1CC1 + ClCl = C=CC=C(C=O)C1CC1Cl + Cl | chlorination of a saturated carbon | -1.194 | -1.153 |
| C=CC=C(C=O)C1CC1 + [H][H] = C=CC=C(C=O)C(C)C | opening of the three-membered ring with hydrogen | -1.620 | -1.267 |
| C=CC=C(C=O)C1CC1 + C=CC=C = O=CC(=CC1CC=CCC1)C1CC1 | Diels-Alder reaction with 1,3-butadiene | -1.555 | -0.924 |
| C=CC=C(C=O)C=O + C=CC=C = C=CC1CC=CCC1(C=O)C=O | Diels-Alder reaction with 1,3-butadiene | -1.365 | -0.730 |
| C=CC=C(C=O)C=O + O = C=CC=C(C=O)C(O)O | hydration of the carbonyl group | -0.293 | 0.224 |
| C=CC=C(C=O)C=O + OO = C=CC=C(C=O)C(=O)O + O | oxidation of the C(=O)-H group with hydrogen peroxide | -3.845 | -3.744 |
| C=CC=C(C=O)C=O + [H][H] = CCC=C(C=O)C=O | hydrogenation of the C=C bond | -1.133 | -0.768 |
| C=CC=C(C=O)CC + O = CCC(C=O)=CC(C)O | addition of water to the C=C bond | -0.276 | 0.204 |
| C=CC=C(C=O)CC + ClCl = C=CC=C(C=O)C(C)Cl + Cl | chlorination of a saturated carbon | -1.219 | -1.180 |
| C=CC=C(C=O)CC + [H][H] = C=CC=C(CC)CO | hydrogenation of the C=O bond | -0.528 | -0.165 |
| C=CC=C(C=O)CC + C#N = C=CC=C(CC)C(O)C#N | addition of hydrogen cyanide to the carbonyl group | -0.301 | 0.190 |
| C=CC=C(C=O)CC#N + O = N#CCC(C=O)=CCCO | addition of water to the C=C bond | -0.239 | 0.239 |
| C=CC=C(C=O)CC#N + C = C=C(C=O)CC#N + C=CC | exchange of groups with methane | 0.328 | 0.236 |
| C=CC=C(C=O)CC#N + C#N = C=CC=C(CC#N)C(O)C#N | addition of hydrogen cyanide to the carbonyl group | -0.318 | 0.157 |
| C=CC=C(C=O)CC#N + NO = C=CC=C(C=NO)CC#N + O | oxime formation | -0.586 | -0.526 |
| C=CC=C(C=O)CC=C + NO = C=CC=C(C=NO)CC=C + O | oxime formation | -0.548 | -0.485 |
| C=CC=C(C=O)CC=C + [H][H] = C=CC=C(CO)CC=C | hydrogenation of the C=O bond | -0.554 | -0.189 |
| C=CC=C(C=O)CC=C + C = C=CC=CCC=C + CC=O | exchange of groups with methane | 0.359 | 0.244 |
| C=CC=C(C=O)CC=C + O = C=CC=C(C=O)CCCO | addition of water to the C=C bond | -0.438 | 0.070 |